Bond lengths and angles of CN(C)[C@]1(NN)CC[C@H](C#N)C[C@@H](C=O)C1, calculated (isolated molecules, atoms numbered as in the SMILES, hydrogens last):

| bond | length (Å) |
| --- | --- |
| C1-N2 | 1.459 |
| N2-C3 | 1.458 |
| N2-C4 | 1.484 |
| C4-N5 | 1.466 |
| N5-N6 | 1.427 |
| C4-C7 | 1.530 |
| C7-C8 | 1.527 |
| C8-C9 | 1.535 |
| C9-C10 | 1.470 |
| C10#N11 | 1.157 |
| C9-C12 | 1.532 |
| C12-C13 | 1.531 |
| C13-C14 | 1.509 |
| C14=O15 | 1.206 |
| C13-C16 | 1.539 |
| C16-C4 | 1.546 |

| angle | value (degrees) |
| --- | --- |
| C1-N2-C3 | 108.1 |
| C1-N2-C4 | 114.7 |
| C3-N2-C4 | 114.2 |
| N2-C4-N5 | 110.1 |
| N2-C4-C7 | 107.9 |
| N2-C4-C16 | 112.9 |
| N5-C4-C7 | 106.9 |
| N5-C4-C16 | 105.0 |
| C7-C4-C16 | 113.9 |
| C4-N5-N6 | 115.4 |
| C4-C7-C8 | 114.5 |
| C7-C8-C9 | 114.3 |
| C8-C9-C10 | 110.0 |
| C8-C9-C12 | 114.4 |